# Bond dissociation enthalpy by substituent, computed (isolated molecules, 298.15 K, ±0.02 eV)

substituent: molecule, product, bond dissociation enthalpy (eV)
aminomethyl: N#CCC(CN)C(=O)O, N#CC[C](CN)C(=O)O + [H], 4.046
H: N#CCCC(=O)O, N#CC[CH]C(=O)O + [H], 4.173
amino: N#CCC(N)C(=O)O, N#CC[C](N)C(=O)O + [H], 3.439
ethynyl: C#CC(CC#N)C(=O)O, C#C[C](CC#N)C(=O)O + [H], 3.622
carboxy: N#CCC(C(=O)O)C(=O)O, N#CC[C](C(=O)O)C(=O)O + [H], 3.949
acetyl: CC(=O)C(CC#N)C(=O)O, CC(=O)[C](CC#N)C(=O)O + [H], 3.971
methylsulfonyl: CS(=O)(=O)C(CC#N)C(=O)O, CS(=O)(=O)[C](CC#N)C(=O)O + [H], 4.170

formyl: CP(C)CCCC=O, [CH2]P(C)C + [CH2]CC=O, 3.640
H: CCCP(C)C, [CH2]C + [CH2]P(C)C, 3.613
vinyl: C=CCCCP(C)C, [CH2]CC=C + [CH2]P(C)C, 3.649
2-hydroxyethyl: CP(C)CCCCCO, [CH2]P(C)C + [CH2]CCCO, 3.632
methylsulfinyl: CP(C)CCCS(C)=O, [CH2]P(C)C + [CH2]CS(C)=O, 3.583
bromo: CP(C)CCCBr, [CH2]P(C)C + [CH2]CBr, 3.562
chloromethyl: CP(C)CCCCCl, [CH2]P(C)C + [CH2]CCCl, 3.650
hydroxymethyl: CP(C)CCCCO, [CH2]P(C)C + [CH2]CCO, 3.625

methylthio: CSCC(C)C(C)C, [CH2]C(CSC)C(C)C + [H], 4.390
methylsulfonyl: CC(C)C(C)CS(C)(=O)=O, [CH2]C(CS(C)(=O)=O)C(C)C + [H], 4.399
acetoxy: CC(=O)OCC(C)C(C)C, [CH2]C(COC(C)=O)C(C)C + [H], 4.400
benzyl: CC(C)C(C)CCc1ccccc1, [CH2]C(CCc1ccccc1)C(C)C + [H], 4.364
hydroxymethyl: CC(C)C(C)CCO, [CH2]C(CCO)C(C)C + [H], 4.360
nitro: CC(C)C(C)C[N+](=O)[O-], [CH2]C(C[N+](=O)[O-])C(C)C + [H], 4.411
formyl: CC(C)C(C)CC=O, [CH2]C(CC=O)C(C)C + [H], 4.399
methoxycarbonyl: COC(=O)CC(C)C(C)C, [CH2]C(CC(=O)OC)C(C)C + [H], 4.401
carboxy: CC(C)C(C)CC(=O)O, [CH2]C(CC(=O)O)C(C)C + [H], 4.401
methoxy: COCC(C)C(C)C, [CH2]C(COC)C(C)C + [H], 4.390
dimethylamino: CC(C)C(C)CN(C)C, [CH2]C(CN(C)C)C(C)C + [H], 4.390
phenyl: CC(C)C(C)Cc1ccccc1, [CH2]C(Cc1ccccc1)C(C)C + [H], 4.394
cyano: CC(C)C(C)CC#N, [CH2]C(CC#N)C(C)C + [H], 4.413
cyclopropyl: CC(C)C(C)CC1CC1, [CH2]C(CC1CC1)C(C)C + [H], 4.374
bromo: CC(C)C(C)CBr, [CH2]C(CBr)C(C)C + [H], 4.414
aminomethyl: CC(C)C(C)CCN, [CH2]C(CCN)C(C)C + [H], 4.375
acetamido: CC(=O)NCC(C)C(C)C, [CH2]C(CNC(C)=O)C(C)C + [H], 4.401
ethynyl: C#CCC(C)C(C)C, C#CCC([CH2])C(C)C + [H], 4.402
ethyl: CCCC(C)C(C)C, [CH2]C(CCC)C(C)C + [H], 4.365
tert-butyl: CC(C)C(C)CC(C)(C)C, [CH2]C(CC(C)(C)C)C(C)C + [H], 4.356